Calculated enthalpies of isomers (isolated molecules, 298.15 K, ±1.3 kJ/mol)

C13H23FN6O2S:

isomer	relative enthalpy (kJ/mol)
CC(C)[C@@H]1[C@@H](S(=O)(=O)c2nnc(F)[nH]2)C[C@@H]2CCN[C@]21NCN	56
CC(C)[C@@H]1[C@@H](S(=O)(=O)c2nnc(F)[nH]2)C[C@H]2CCN[C@@]21NCN	35
CC(C)[C@@H]1[C@@H](S(=O)(=O)c2nnc(F)[nH]2)C[C@@H]2CCN[C@@]21NCN	6
CC(C)[C@@H]1[C@@H](S(=O)(=O)c2nnc(F)[nH]2)C[C@H]2CCN[C@]21NCN	0

C14H24F3NO:

isomer	relative enthalpy (kJ/mol)
CC(C)[C@@H]1[C@@H](CO)C[C@@]2(C(F)(F)F)CCNCC[C@H]12	34
CC(C)[C@@H]1[C@H](CO)C[C@@]2(C(F)(F)F)CCNCC[C@@H]12	16
CC(C)[C@@H]1[C@@H](CO)C[C@]2(C(F)(F)F)CCNCC[C@@H]12	11
CC(C)[C@@H]1[C@@H](CO)C[C@@]2(C(F)(F)F)CCNCC[C@@H]12	0

C11H12FNO:

isomer	relative enthalpy (kJ/mol)
C=C(CO/C=C\CF)c1ccncc1	5
C=C(CO/C=C/CF)c1ccncc1	0

C14H14N2O4S:

isomer	relative enthalpy (kJ/mol)
COc1cc(/C=N\O)ccc1NS(=O)(=O)c1ccccc1	9
COc1cc(/C=N/O)ccc1NS(=O)(=O)c1ccccc1	0